Reaction enthalpies from bond strengths (computed, isolated molecules, 298.15 K, bond dissociation enthalpies in kcal/mol, machine-learned potential, ±0.6 kcal/mol)

C(=CC1CCC1)c1cccc(-c2ccncc2)c1 + water (O) -> OC=CC1CCC1 + (4-pyridyl)benzene (c1ccc(-c2ccncc2)cc1)
Broken: C-C in C(=CC1CCC1)c1cccc(-c2ccncc2)c1 117.2, O-H in water (O) 118.6
Formed: C-O in OC=CC1CCC1 109.1, C-H in (4-pyridyl)benzene (c1ccc(-c2ccncc2)cc1) 112.8
ΔH = 235.8 - 221.9 = 13.9 kcal/mol

C(=Cc1ccccc1)Oc1ccccc1 + chloromethane (CCl) -> CC(=Cc1ccccc1)Oc1ccccc1 + hydrogen chloride (Cl)
Broken: C-H in C(=Cc1ccccc1)Oc1ccccc1 108.6, C-Cl in chloromethane (CCl) 83.6
Formed: C-C in CC(=Cc1ccccc1)Oc1ccccc1 100.3, H-Cl in hydrogen chloride (Cl) 103.0
ΔH = 192.2 - 203.3 = -11.1 kcal/mol

C=C(C)C=Cc1cccc(CC)c1 + chlorine (ClCl) -> hydrogen chloride (Cl) + C=C(C)C=Cc1cc(CC)ccc1Cl
Broken: H-C in C=C(C)C=Cc1cccc(CC)c1 112.3, Cl-Cl in chlorine (ClCl) 57.8
Formed: H-Cl in hydrogen chloride (Cl) 103.0, C-Cl in C=C(C)C=Cc1cc(CC)ccc1Cl 96.2
ΔH = 170.1 - 199.2 = -29.1 kcal/mol